Tautomeric equilibria, computed (gas phase, 298.15 K, machine-learned potential, ±2 kJ/mol)

tautomer A: tautomer B; ΔH (A to B) (kJ/mol); ΔG (A to B) (kJ/mol)
NCC(=O)NCOc1ccccc1: N=CC(O)NCOc1ccccc1; 99.3; 100.4
NCC(=O)NCOc1ccccc1: NCC(O)=NCOc1ccccc1; 62.1; 61.8
NCC(=O)NCOc1ccccc1: NC=C(O)NCOc1ccccc1; 93.6; 92.8
NCC(=O)NCc1ccc(Cl)cc1: N=CC(O)NCc1ccc(Cl)cc1; 96.9; 98.5
NCC(=O)NCc1ccc(Cl)cc1: NC=C(O)NCc1ccc(Cl)cc1; 91.7; 93.8
NCC(=O)NCc1ccc(Cl)cc1: NCC(O)=NCc1ccc(Cl)cc1; 57.3; 58.4
NCC(=O)NCc1ccco1: N=CC(O)NCc1ccco1; 96.9; 98.3
NCC(=O)NCc1ccco1: NCC(O)=NCc1ccco1; 55.4; 56.1
NCC(=O)NCc1ccco1: NC=C(O)NCc1ccco1; 93.7; 95.6
NCC(N)C(=O)NCC(F)(F)F: NCC(N)C(O)=NCC(F)(F)F; 46.0; 47.6
NCC(N)C(=O)NCC(F)(F)F: NCC(N)=C(O)NCC(F)(F)F; 117.8; 116.5
NCC(N)C(=O)NCC(F)(F)F: N=C(CN)C(O)NCC(F)(F)F; 88.8; 89.1
NCC(N)C(=O)NCC(F)(F)F: N=CC(N)C(O)NCC(F)(F)F; 106.5; 105.1
NCC(N)C(=O)NCC=O: N=C(CN)C(O)NC=CO; 122.7; 128.5
NCC(N)C(=O)NCC=O: NCC(N)C(O)=NCC=O; 60.1; 59.5
NCC(N)C(=O)NCC=O: NCC(N)=C(O)NC=CO; 131.9; 131.5
NCC(N)C(=O)NCC=O: NC=C(N)C(O)NCC=O; 104.7; 103.2
NCC(N)C(=O)NCCl: NCC(N)=C(O)NCCl; 87.4; 88.1
NCC(N)C(=O)NCCl: NC=C(N)C(O)NCCl; 88.8; 88.1
NCC(N)C(=O)NCCl: N=C(CN)C(O)NCCl; 85.3; 84.4
NCC(N)C(=O)NCCl: NCC(N)C(O)=NCCl; 59.6; 60.1
NCC(N)C(=O)NCc1ccccc1: NC=C(N)C(O)NCc1ccccc1; 101.6; 100.9
NCC(N)C(=O)NCc1ccccc1: N=CC(N)C(O)NCc1ccccc1; 96.2; 96.6
NCC(N)C(=O)NCc1ccccc1: N=C(CN)C(O)NCc1ccccc1; 88.7; 87.9
NCC(N)C(=O)NCc1ccccc1: NCC(N)C(O)=NCc1ccccc1; 51.8; 54.6
NCCNC(=O)C(N)C(=O)O: N=C(C(=O)O)C(O)NCCN; 123.8; 121.9
NCCNC(=O)C(N)C(=O)O: NCCNC(=O)C(N)=C(O)O; 49.6; 49.0
NCCNC(=O)C(N)C(=O)O: NCCNC(O)=C(N)C(=O)O; 44.0; 44.2
NCCNC(=O)C(N)C(=O)O: NCCN=C(O)C(N)C(=O)O; 56.4; 57.2
NCCNC(=O)C(N)C(N)=O: N=C(O)C(N)C(O)=NCCN; 121.8; 125.6
NCCNC(=O)C(N)C(N)=O: NCCN=C(O)C(N)C(N)=O; 55.7; 57.1
NCCNC(=O)C(N)C(N)=O: NCCNC(=O)C(N)=C(N)O; 52.7; 53.7
NCCNC(=O)C(N)C(N)=O: NCCNC(O)=C(N)C(N)=O; 57.5; 57.0
NCCNC(=O)C(N)C1CC1: N=C(C1CC1)C(O)NCCN; 83.2; 85.6
NCCNC(=O)C(N)C1CC1: NCCN=C(O)C(N)C1CC1; 52.0; 56.0
NCCNC(=O)C(N)C1CC1: NCCNC(O)=C(N)C1CC1; 99.1; 104.1
NCCNC(=O)C(N)C1CC1: NCCNC(O)C(N)=C1CC1; 147.7; 145.9
NCCNC(=O)C(N)CN: NCCN=C(O)C(N)CN; 59.2; 58.9
NCCNC(=O)C(N)CN: NC=C(N)C(O)NCCN; 108.7; 105.4
NCCNC(=O)C(N)CN: N=CC(N)C(O)NCCN; 99.5; 100.1
NCCNC(=O)C(N)CN: N=C(CN)C(O)NCCN; 94.6; 92.4
NCCNC(=O)C(N)CO: NCCNC(O)=C(N)CO; 118.6; 111.3
NCCNC(=O)C(N)CO: NCCNC(O)C(N)=CO; 107.0; 101.6
NCCNC(=O)C(N)CO: NCCNC(O)C(N)C=O; 88.9; 80.7
NCCNC(=O)C(N)CO: NCCN=C(O)C(N)CO; 50.8; 49.6